Conformers (calculated, isolated molecules, atoms numbered as in the SMILES, hydrogens last, machine-learned potential, ±0.004 eV)

CO[C@H]1[C@@H](C)[C@H](CCO)[C@H](OC(=O)c2cnncn2)N1[C@@H](O)C#N

conformer: shape | ΔE (eV)
1: C1-O2-C3-C4 105°; C4-C6-C7-C8 -179°; C6-C7-C8-O9 179°; C7-C8-O9-H38 64°; C6-C10-O11-C12 170°; hydrogen bond O22-H···O2 2.02 Å | 0.000
2: C1-O2-C3-C4 -66°; C4-C6-C7-C8 -177°; C6-C7-C8-O9 -56°; C7-C8-O9-H38 -71°; C6-C10-O11-C12 167°; hydrogen bond O22-H···O13 1.91 Å | 0.082
3: C1-O2-C3-C4 105°; C4-C6-C7-C8 -46°; C6-C7-C8-O9 -85°; C7-C8-O9-H38 -66°; C6-C10-O11-C12 93°; hydrogen bond O22-H···O2 2.04 Å | 0.120
4: C1-O2-C3-C4 105°; C4-C6-C7-C8 64°; C6-C7-C8-O9 -87°; C7-C8-O9-H38 -172°; C6-C10-O11-C12 100°; hydrogen bond O22-H···O2 2.02 Å | 0.144
5: C1-O2-C3-C4 -74°; C4-C6-C7-C8 -38°; C6-C7-C8-O9 -56°; C7-C8-O9-H38 -62°; C6-C10-O11-C12 123°; hydrogen bond O9-H···N19 2.06 Å; hydrogen bond O22-H···O9 1.87 Å | 0.232

CO[C@H]1[C@@H](C)[C@H](CCO)[C@@H](OC(=O)c2cnncn2)N1[C@@H](O)C#N

1: C1-O2-C3-C4 -177°; C4-C6-C7-C8 -44°; C6-C7-C8-O9 -61°; C7-C8-O9-H38 -177°; C6-C10-O11-C12 -156°; hydrogen bond O22-H···O13 1.96 Å | 0.000
2: C1-O2-C3-C4 84°; C4-C6-C7-C8 -57°; C6-C7-C8-O9 -67°; C7-C8-O9-H38 162°; C6-C10-O11-C12 -164°; hydrogen bond O22-H···O2 2.12 Å | 0.062
3: C1-O2-C3-C4 86°; C4-C6-C7-C8 64°; C6-C7-C8-O9 56°; C7-C8-O9-H38 64°; C6-C10-O11-C12 -150°; hydrogen bond O22-H···O13 1.96 Å | 0.141
4: C1-O2-C3-C4 108°; C4-C6-C7-C8 169°; C6-C7-C8-O9 -56°; C7-C8-O9-H38 -70°; C6-C10-O11-C12 -106° | 0.174
5: C1-O2-C3-C4 83°; C4-C6-C7-C8 -45°; C6-C7-C8-O9 -55°; C7-C8-O9-H38 -79°; C6-C10-O11-C12 -149°; hydrogen bond O22-H···O13 1.99 Å | 0.203

CO[C@H]1[C@H](C)[C@@H](OC(F)(F)F)C[C@@]2(NO)O[C@@H]12

1: C1-O2-C3-C4 164°; C4-C6-O7-C8 -133°; C6-O7-C8-F9 -177°; C12-C13-N14-O15 -170°; C13-N14-O15-H30 -108° | 0.000
2: C1-O2-C3-C4 -63°; C4-C6-O7-C8 -135°; C6-O7-C8-F9 -177°; C12-C13-N14-O15 -77°; C13-N14-O15-H30 128° | 0.011
3: C1-O2-C3-C4 169°; C4-C6-O7-C8 -134°; C6-O7-C8-F9 63°; C12-C13-N14-O15 -77°; C13-N14-O15-H30 129° | 0.013
4: C1-O2-C3-C4 -63°; C4-C6-O7-C8 -134°; C6-O7-C8-F9 -56°; C12-C13-N14-O15 -55°; C13-N14-O15-H30 -122° | 0.054
5: C1-O2-C3-C4 163°; C4-C6-O7-C8 -135°; C6-O7-C8-F9 -57°; C12-C13-N14-O15 -53°; C13-N14-O15-H30 -125° | 0.059

CO[C@H]1[C@@H](C)[C@H](OC(F)(F)F)C[C@]2(NO)O[C@H]12

1: C1-O2-C3-C4 151°; C4-C6-O7-C8 136°; C6-O7-C8-F9 57°; C12-C13-N14-O15 -176°; C13-N14-O15-H30 -125° | 0.000
2: C1-O2-C3-C4 154°; C4-C6-O7-C8 136°; C6-O7-C8-F9 -64°; C12-C13-N14-O15 78°; C13-N14-O15-H30 -127° | 0.017
3: C1-O2-C3-C4 70°; C4-C6-O7-C8 128°; C6-O7-C8-F9 58°; C12-C13-N14-O15 -61°; C13-N14-O15-H30 127° | 0.054
4: C1-O2-C3-C4 159°; C4-C6-O7-C8 69°; C6-O7-C8-F9 -79°; C12-C13-N14-O15 77°; C13-N14-O15-H30 -130° | 0.105
5: C1-O2-C3-C4 159°; C4-C6-O7-C8 106°; C6-O7-C8-F9 62°; C12-C13-N14-O15 54°; C13-N14-O15-H30 122° | 0.113

CO[C@H]1[C@H](C)[C@]1(B(O)O)N(C)c1ccc2ccccc2c1

1: C1-O2-C3-C4 -158°; C4-C6-B7-O8 39°; C6-B7-O8-H30 11°; C6-B7-O9-H31 -179°; C4-C6-N10-C11 -133°; hydrogen bond O8-H···O2 2.01 Å | 0.000
2: C1-O2-C3-C4 77°; C4-C6-B7-O8 -1°; C6-B7-O8-H30 177°; C6-B7-O9-H31 176°; C4-C6-N10-C11 -128° | 0.231

CO[C@H]1[C@H](C)[C@@]1(B(O)O)N(C)c1ccc2ccccc2c1

1: C1-O2-C3-C4 -179°; C4-C6-B7-O8 -51°; C6-B7-O8-H30 -179°; C6-B7-O9-H31 3°; C4-C6-N10-C11 -23° | 0.000
2: C1-O2-C3-C4 81°; C4-C6-B7-O8 -46°; C6-B7-O8-H30 -179°; C6-B7-O9-H31 4°; C4-C6-N10-C11 -32° | 0.041
3: C1-O2-C3-C4 77°; C4-C6-B7-O8 -36°; C6-B7-O8-H30 -177°; C6-B7-O9-H31 180°; C4-C6-N10-C11 133° | 0.169
4: C1-O2-C3-C4 79°; C4-C6-B7-O8 -55°; C6-B7-O8-H30 180°; C6-B7-O9-H31 175°; C4-C6-N10-C11 -65° | 0.183
5: C1-O2-C3-C4 179°; C4-C6-B7-O8 -35°; C6-B7-O8-H30 -178°; C6-B7-O9-H31 179°; C4-C6-N10-C11 133° | 0.224